**Bond strengths (computed, gas phase, 298.15 K, some bonds left out, machine-learned potential, ±2 kJ/mol)**

CN(C)COC(=O)C(O)CO

| bond | radicals formed | bond dissociation enthalpy (kJ/mol) |
| --- | --- | --- |
| C-C | CN(C)COC(=O)[CH]O + [CH2]O | 315 |
| C-N | methyl radical, [CH3] + C[N]COC(=O)C(O)CO | 346 |
| C-N | C[N]C + [CH2]OC(=O)C(O)CO | 355 |
| C-H | CN(C)COC(=O)[C](O)CO + hydrogen atom, [H] | 362 |
| C-C | CN(C)CO[C]=O + O[CH]CO | 371 |
| C-O | [CH2]N(C)C + [O]C(=O)C(O)CO | 374 |
| C-O | CN(C)COC(=O)[CH]CO + hydroxyl radical, [OH] | 387 |
| C-H | [CH2]N(C)COC(=O)C(O)CO + hydrogen atom, [H] | 398 |
| C-H | CN(C)COC(=O)C(O)[CH]O + hydrogen atom, [H] | 401 |
| C-H | CN(C)[CH]OC(=O)C(O)CO + hydrogen atom, [H] | 405 |
| C-O | [CH2]C(O)C(=O)OCN(C)C + hydroxyl radical, [OH] | 407 |
| C-O | CN(C)C[O] + O=[C]C(O)CO | 430 |
| O-H | CN(C)COC(=O)C(O)C[O] + hydrogen atom, [H] | 452 |
| O-H | CN(C)COC(=O)C([O])CO + hydrogen atom, [H] | 463 |

CN(C)COC(=O)C(O)Cl

| bond | radicals formed | bond dissociation enthalpy (kJ/mol) |
| --- | --- | --- |
| C-Cl | CN(C)COC(=O)[CH]O + chlorine atom, [Cl] | 294 |
| C-N | methyl radical, [CH3] + C[N]COC(=O)C(O)Cl | 345 |
| C-N | C[N]C + [CH2]OC(=O)C(O)Cl | 357 |
| C-C | CN(C)CO[C]=O + O[CH]Cl | 362 |
| C-H | CN(C)COC(=O)[C](O)Cl + hydrogen atom, [H] | 377 |
| C-O | CN(C)COC(=O)[CH]Cl + hydroxyl radical, [OH] | 382 |
| C-H | [CH2]N(C)COC(=O)C(O)Cl + hydrogen atom, [H] | 394 |
| C-H | CN(C)[CH]OC(=O)C(O)Cl + hydrogen atom, [H] | 405 |
| C-O | CN(C)C[O] + O=[C]C(O)Cl | 431 |
| O-H | CN(C)COC(=O)C([O])Cl + hydrogen atom, [H] | 461 |

CN(C)COC(=O)C(O)S

| bond | radicals formed | bond dissociation enthalpy (kJ/mol) |
| --- | --- | --- |
| C-S | CN(C)COC(=O)[CH]O + sulfanyl radical, [SH] | 250 |
| C-O | CN(C)COC(=O)[CH]S + hydroxyl radical, [OH] | 338 |
| C-N | methyl radical, [CH3] + C[N]COC(=O)C(O)S | 347 |
| C-H | CN(C)COC(=O)[C](O)S + hydrogen atom, [H] | 347 |
| C-C | CN(C)CO[C]=O + O[CH]S | 350 |
| C-N | C[N]C + [CH2]OC(=O)C(O)S | 355 |
| S-H | CN(C)COC(=O)C(O)[S] + hydrogen atom, [H] | 366 |
| C-H | [CH2]N(C)COC(=O)C(O)S + hydrogen atom, [H] | 395 |
| C-H | CN(C)[CH]OC(=O)C(O)S + hydrogen atom, [H] | 406 |
| C-O | CN(C)C[O] + O=[C]C(O)S | 425 |
| O-H | CN(C)COC(=O)C([O])S + hydrogen atom, [H] | 446 |

CN(C)COC(=O)C(O)[N+](=O)[O-]

| bond | radicals formed | bond dissociation enthalpy (kJ/mol) |
| --- | --- | --- |
| C-N | CN(C)COC(=O)[CH]O + O=[N+][O-] | 188 |
| C-C | CN(C)CO[C]=O + O=[N+]([O-])[CH]O | 316 |
| C-N | methyl radical, [CH3] + C[N]COC(=O)C(O)[N+](=O)[O-] | 351 |
| C-N | C[N]C + [CH2]OC(=O)C(O)[N+](=O)[O-] | 361 |
| C-H | CN(C)COC(=O)[C](O)[N+](=O)[O-] + hydrogen atom, [H] | 377 |
| C-O | [CH2]N(C)C + [O]C(=O)C(O)[N+](=O)[O-] | 385 |
| C-H | [CH2]N(C)COC(=O)C(O)[N+](=O)[O-] + hydrogen atom, [H] | 396 |
| C-H | CN(C)[CH]OC(=O)C(O)[N+](=O)[O-] + hydrogen atom, [H] | 404 |
| C-O | CN(C)COC(=O)[CH][N+](=O)[O-] + hydroxyl radical, [OH] | 407 |
| C-O | CN(C)C[O] + O=[C]C(O)[N+](=O)[O-] | 433 |
| O-H | CN(C)COC(=O)C([O])[N+](=O)[O-] + hydrogen atom, [H] | 461 |

CN(C)COC(=O)C(O)c1ccccc1

| bond | radicals formed | bond dissociation enthalpy (kJ/mol) |
| --- | --- | --- |
| C-H | CN(C)COC(=O)[C](O)c1ccccc1 + hydrogen atom, [H] | 325 |
| C-C | CN(C)CO[C]=O + O[CH]c1ccccc1 | 327 |
| C-O | CN(C)COC(=O)[CH]c1ccccc1 + hydroxyl radical, [OH] | 343 |
| C-N | methyl radical, [CH3] + C[N]COC(=O)C(O)c1ccccc1 | 350 |
| C-N | C[N]C + [CH2]OC(=O)C(O)c1ccccc1 | 361 |
| C-C | CN(C)COC(=O)[CH]O + phenyl radical, [c]1ccccc1 | 375 |
| C-H | [CH2]N(C)COC(=O)C(O)c1ccccc1 + hydrogen atom, [H] | 395 |
| C-H | CN(C)[CH]OC(=O)C(O)c1ccccc1 + hydrogen atom, [H] | 409 |
| C-O | CN(C)C[O] + O=[C]C(O)c1ccccc1 | 434 |
| O-H | CN(C)COC(=O)C([O])c1ccccc1 + hydrogen atom, [H] | 468 |
| C-H | CN(C)COC(=O)C(O)c1c[c]ccc1 + hydrogen atom, [H] | 471 |
| C-H | CN(C)COC(=O)C(O)c1cc[c]cc1 + hydrogen atom, [H] | 473 |
| C-H | CN(C)COC(=O)C(O)c1[c]cccc1 + hydrogen atom, [H] | 473 |

COC(=O)C(O)C(=O)OCBr

| bond | radicals formed | bond dissociation enthalpy (kJ/mol) |
| --- | --- | --- |
| C-Br | [CH2]OC(=O)C(O)C(=O)OC + bromine atom, [Br] | 283 |
| C-C | CO[C]=O + O=C([CH]O)OCBr | 307 |
| C-C | COC(=O)[CH]O + O=[C]OCBr | 311 |
| C-H | COC(=O)[C](O)C(=O)OCBr + hydrogen atom, [H] | 340 |
| C-O | COC(=O)C(O)C([O])=O + [CH2]Br | 364 |
| C-O | COC(=O)[CH]C(=O)OCBr + hydroxyl radical, [OH] | 372 |
| C-O | methyl radical, [CH3] + [O]C(=O)C(O)C(=O)OCBr | 375 |
| C-O | COC(=O)C(O)[C]=O + [O]CBr | 397 |
| C-H | [CH2]OC(=O)C(O)C(=O)OCBr + hydrogen atom, [H] | 418 |
| C-H | COC(=O)C(O)C(=O)O[CH]Br + hydrogen atom, [H] | 418 |
| C-O | methoxy radical, C[O] + O=[C]C(O)C(=O)OCBr | 419 |
| O-H | COC(=O)C([O])C(=O)OCBr + hydrogen atom, [H] | 465 |